Calculated electron affinities of radicals (gas phase, 298.15 K, from a machine-learned potential, ±2 kJ/mol)

radical: anion; electron affinity (kJ/mol)
COC(=O)C(=O)[C]1CO1: COC(=O)C(=O)[C-]1CO1; 189
COC(=O)C(=O)[C]1CC1: COC(=O)C(=O)[C-]1CC1; 205